## Electron affinities of radicals (computed, isolated molecules, 298.15 K, ±2 kJ/mol)

radical: anion | electron affinity (kJ/mol)
O=C(O)C1=Nc2ccccc2[N]1: O=C(O)c1nc2ccccc2[n-]1 | 377
[O]C(=O)c1nc2ccccc2[nH]1: O=C([O-])c1nc2ccccc2[nH]1 | 397